## Electron affinities of radicals (computed, isolated molecules, 298.15 K, ±3 kJ/mol)

radical	anion	electron affinity (kJ/mol)
O=C([CH]C(O)c1ccc([N+](=O)[O-])cc1)CB(O)O	O=C([CH-]C(O)c1ccc([N+](=O)[O-])cc1)CB(O)O	298.2
O=C([CH]B(O)O)CC(O)c1ccc([N+](=O)[O-])cc1	O=C([CH-]B(O)O)CC(O)c1ccc([N+](=O)[O-])cc1	320.5
[O]B(O)CC(=O)CC(O)c1ccc([N+](=O)[O-])cc1	O=C(CB([O-])O)CC(O)c1ccc([N+](=O)[O-])cc1	431.7